## Effects of one substituent, calculated (isolated molecules, 298.15 K, ±0.5 kcal/mol)

### Bond dissociation enthalpy

substituent: molecule, product, bond dissociation enthalpy (kcal/mol)
- methylthio: CSc1ccccc1C=O, CSc1c[c]ccc1C=O + [H], 112.3
- benzyl: O=Cc1ccccc1Cc1ccccc1, O=Cc1cc[c]cc1Cc1ccccc1 + [H], 112.4
- acetamido: CC(=O)Nc1ccccc1C=O, CC(=O)Nc1c[c]ccc1C=O + [H], 112.5
- mercapto: O=Cc1ccccc1S, O=Cc1cc[c]cc1S + [H], 112.8
- formyl: O=Cc1ccccc1C=O, O=Cc1c[c]ccc1C=O + [H], 112.9
- ethynyl: C#Cc1ccccc1C=O, C#Cc1c[c]ccc1C=O + [H], 113.0
- methoxycarbonyl: COC(=O)c1ccccc1C=O, COC(=O)c1c[c]ccc1C=O + [H], 113.1
- cyano: N#Cc1ccccc1C=O, N#Cc1c[c]ccc1C=O + [H], 113.6

### Deprotonation enthalpy

substituent: molecule, product, deprotonation enthalpy (kcal/mol)
- 4-(trifluoromethyl)phenyl: C=CCCC(O)c1ccc(C(F)(F)F)cc1, C=CCCC([O-])c1ccc(C(F)(F)F)cc1, 358.2
- hydroxy: C=CCCC(O)O, C=CCCC([O-])O, 362.2
- methoxy: C=CCCC(O)OC, C=CCCC([O-])OC, 362.6
- propargyl: C#CCC(O)CCC=C, C#CCC([O-])CCC=C, 366.2
- trimethylsilyl: C=CCCC(O)[Si](C)(C)C, C=CCCC([O-])[Si](C)(C)C, 366.6
- amino: C=CCCC(N)O, C=CCCC(N)[O-], 368.1
- 4-aminophenyl: C=CCCC(O)c1ccc(N)cc1, C=CCCC([O-])c1ccc(N)cc1, 368.4
- H: C=CCCCO, C=CCCC[O-], 374.2

### Proton affinity

substituent: molecule, product, proton affinity (kcal/mol)
- chloro: S=C(CCl)OCc1ccco1, [SH+]=C(CCl)OCc1ccco1, 203.5
- H: CC(=S)OCc1ccco1, CC(=[SH+])OCc1ccco1, 206.2
- 4-chlorophenyl: S=C(Cc1ccc(Cl)cc1)OCc1ccco1, [SH+]=C(Cc1ccc(Cl)cc1)OCc1ccco1, 209.0
- 4-fluorophenyl: Fc1ccc(CC(=S)OCc2ccco2)cc1, Fc1ccc(CC(=[SH+])OCc2ccco2)cc1, 209.4
- vinyl: C=CCC(=S)OCc1ccco1, C=CCC(=[SH+])OCc1ccco1, 210.2
- isopropenyl: C=C(C)CC(=S)OCc1ccco1, C=C(C)CC(=[SH+])OCc1ccco1, 210.9
- phenyl: S=C(Cc1ccccc1)OCc1ccco1, [SH+]=C(Cc1ccccc1)OCc1ccco1, 211.8